## Calculated vibrations (isolated molecules, harmonic)

### NS(=O)(=O)[C@@H]1CC[C@H]2NCCC[C@@H]12, C8H16N2O2S

Harmonic vibrations (cm^-1): 50, 72, 134, 161, 173, 217, 241, 260, 323, 342, 354, 394, 432, 445, 480, 499, 547, 596, 634, 656, 675, 744, 782, 836, 854, 877, 892, 913, 923, 938, 959, 994, 1017, 1055, 1065, 1083, 1089, 1098, 1140, 1154, 1171, 1180, 1191, 1231, 1252, 1274, 1288, 1290, 1323, 1329, 1341, 1353, 1367, 1374, 1381, 1394, 1398, 1403, 1484, 1490, 1491, 1501, 1505, 1514, 1595, 3016, 3024, 3027, 3038, 3048, 3065, 3066, 3075, 3077, 3089, 3095, 3114, 3125, 3501, 3537, 3646
Zero-point energy: 6.866 eV
Entropy at 298.15 K (vibrations below 60 cm^-1 counted as 60): 450.0 J/(mol K)
Rotational constants (GHz): 1.335, 0.536, 0.452

### NS(=O)(=O)[C@@H]1CC[C@H]2NCCC[C@H]12, C8H16N2O2S

Harmonic vibrations (cm^-1): 59, 74, 124, 167, 188, 207, 242, 248, 317, 343, 345, 392, 419, 442, 493, 499, 528, 560, 588, 638, 690, 716, 803, 845, 856, 881, 893, 920, 922, 948, 981, 1010, 1030, 1070, 1086, 1087, 1110, 1129, 1159, 1172, 1179, 1184, 1205, 1228, 1245, 1273, 1290, 1297, 1315, 1331, 1340, 1353, 1367, 1378, 1389, 1401, 1410, 1429, 1479, 1487, 1490, 1496, 1509, 1511, 1593, 2943, 2949, 3010, 3038, 3047, 3051, 3074, 3085, 3090, 3095, 3102, 3106, 3131, 3516, 3538, 3650
Zero-point energy: 6.868 eV
Entropy at 298.15 K (vibrations below 60 cm^-1 counted as 60): 451.0 J/(mol K)
Rotational constants (GHz): 1.313, 0.552, 0.449

### C#C[C@@H]1CC[C@@H](N(C)C)[C@@H](C(C)C)C1, C13H23N

Harmonic vibrations (cm^-1): 46, 71, 100, 115, 138, 164, 194, 220, 249, 263, 278, 287, 290, 323, 331, 365, 388, 409, 426, 449, 472, 485, 521, 553, 606, 634, 644, 645, 774, 811, 865, 903, 909, 928, 934, 962, 977, 1002, 1030, 1044, 1065, 1072, 1093, 1099, 1109, 1123, 1150, 1161, 1182, 1198, 1204, 1236, 1263, 1280, 1286, 1303, 1306, 1326, 1338, 1350, 1356, 1372, 1375, 1397, 1400, 1406, 1415, 1422, 1441, 1473, 1489, 1494, 1496, 1499, 1504, 1508, 1510, 1512, 1519, 1527, 1535, 2168, 2856, 2929, 2938, 3020, 3022, 3026, 3028, 3034, 3037, 3045, 3052, 3088, 3089, 3090, 3093, 3100, 3108, 3110, 3118, 3141, 3150, 3151, 3462
Zero-point energy: 9.203 eV
Entropy at 298.15 K (vibrations below 60 cm^-1 counted as 60): 503.4 J/(mol K)
Rotational constants (GHz): 0.984, 0.487, 0.372